Calculated conformers of NC=C=CC=O (gas phase, atoms numbered as in the SMILES, hydrogens last, from a machine-learned potential, ±0.004 eV):

conformer	shape	relative energy (eV)
1	H7-N1-C2-C3 -144°; C3-C4-C5-O6 179°	0.000
2	H7-N1-C2-C3 18°; C3-C4-C5-O6 179°	0.002
3	H7-N1-C2-C3 20°; C3-C4-C5-O6 2°	0.131